Isomers, calculated (isolated molecules, 298.15 K)

**C11H11ClN2 (±0.03 eV)**

isomer: ΔH relative to the lowest isomer listed (eV)
Nc1ccc(-c2ccc(CCl)[nH]2)cc1: 0.000
ClCc1cc(Cc2ccccc2)n[nH]1: 0.579
C/N=C(/CCl)Cc1ccc(C#N)cc1: 0.922
CN(/C=C/Cl)Cc1ccc(C#N)cc1: 1.361

**C6H5NO3 (±0.009 eV)**

C#C[C@H](C=O)/C=C/[N+](=O)[O-]: 0.000
C#C[C@H](C=O)/C=C\[N+](=O)[O-]: 0.074

**C10H16N2O2S (±0.011 eV)**

C1CS[C@H]2CC[C@@]2(/N=N/[C@@H]2CCOO2)C1: 0.000
C1CS[C@H]2CC[C@@]2(/N=N/[C@H]2CCOO2)C1: 0.100

**C3H2F3N3O (±0.009 eV)**

[N-]=[N+]=N/C=C\OC(F)(F)F: 0.000
[N-]=[N+]=N/C=C/OC(F)(F)F: 0.026

**C13H10N2O (±0.011 eV)**

CC#CCC(=O)/N=C/c1ccc(C#N)cc1: 0.000
CC#CCC(=O)/N=C\c1ccc(C#N)cc1: 0.089

**C17H17Cl (±0.012 eV)**

Clc1ccc([C@H]2CC[C@@H](c3ccccc3)C2)cc1: 0.000
Clc1ccc([C@H]2CC[C@H](c3ccccc3)C2)cc1: 0.005

**C8H5F3N6O (±0.012 eV)**

FC(F)(F)Oc1cnncc1/C=N/c1nnc[nH]1: 0.000
FC(F)(F)Oc1cnncc1/C=N\c1nnc[nH]1: 0.225

**C10H7FN2 (±0.02 eV)**

Fc1ccnc(-c2ccccc2)n1: 0.000
Fc1ccc(-c2ncccn2)cc1: 0.244